A relaxed molecule, calculated positions (Å). Atoms in the order of the SMILES, hydrogens last

# C#CC[C@H](C=C)N/C=C/Oc1ccccc1

Positions:
C1 -0.496 -2.914 4.461
C2 -0.870 -1.803 4.186
C3 -1.276 -0.450 3.811
C4 -0.885 -0.114 2.361
C5 -1.732 -0.906 1.395
C6 -1.280 -1.837 0.561
N7 0.542 -0.269 2.225
C8 1.203 0.209 1.102
C9 0.685 0.992 0.153
O10 1.530 1.549 -0.790
C11 1.171 1.378 -2.100
C12 1.860 2.158 -3.028
C13 1.570 2.034 -4.377
C14 0.591 1.141 -4.812
C15 -0.088 0.371 -3.879
C16 0.197 0.479 -2.518
H17 -0.185 -3.896 4.719
H18 -0.798 0.268 4.478
H19 -2.356 -0.348 3.927
H20 -1.108 0.948 2.217
H21 -2.796 -0.687 1.429
H22 -0.227 -2.071 0.495
H23 -1.955 -2.385 -0.080
H24 0.886 -1.153 2.566
H25 2.254 -0.039 1.051
H26 -0.355 1.278 0.081
H27 2.612 2.847 -2.673
H28 2.107 2.638 -5.095
H29 0.365 1.049 -5.864
H30 -0.845 -0.329 -4.203
H31 -0.322 -0.138 -1.798

Bonds of each atom but hydrogen, with their lengths:
C1: C2 1.204, H17 1.062
C2: C1 1.204, C3 1.462
C3: C2 1.462, C4 1.539, H18 1.090, H19 1.091
C4: C3 1.539, C5 1.509, N7 1.442, H20 1.095
C5: C4 1.509, C6 1.329, H21 1.087
C6: C5 1.329, H22 1.081, H23 1.080
N7: C4 1.442, C8 1.388, H24 1.008
C8: N7 1.388, C9 1.335, H25 1.081
C9: C8 1.335, O10 1.383, H26 1.081
O10: C9 1.383, C11 1.369
C11: O10 1.369, C12 1.394, C16 1.390
C12: C11 1.394, C13 1.385, H27 1.080
C13: C12 1.385, C14 1.395, H28 1.081
C14: C13 1.395, C15 1.387, H29 1.080
C15: C14 1.387, C16 1.395, H30 1.081
C16: C11 1.390, C15 1.395, H31 1.081

Angles: C1–C2–C3 178°, C2–C3–C4 112°, C3–C4–C5 110°, C3–C4–N7 108°, C5–C4–N7 116°, C4–C5–C6 125°, C4–N7–C8 121°, N7–C8–C9 126°, C8–C9–O10 119°, C9–O10–C11 116°, O10–C11–C12 116°, O10–C11–C16 124°, C12–C11–C16 121°, C11–C12–C13 120°, C12–C13–C14 121°, C13–C14–C15 119°, C14–C15–C16 121°, C11–C16–C15 119°